## Vibrations (calculated, isolated molecules, harmonic)

### C/N=C(\CC#N)Oc1ccccc1, C10H10N2O

Vibrational wavenumbers, cm⁻¹: 21, 29, 61, 86, 91, 152, 238, 253, 302, 320, 354, 409, 417, 455, 497, 556, 617, 625, 696, 710, 784, 821, 840, 868, 924, 943, 965, 981, 1002, 1021, 1044, 1092, 1106, 1130, 1162, 1172, 1180, 1196, 1238, 1281, 1321, 1346, 1357, 1448, 1470, 1490, 1493, 1522, 1529, 1644, 1648, 1759, 2301, 3019, 3079, 3094, 3132, 3142, 3186, 3194, 3205, 3212, 3216
Zero-point energy: 113.6 kcal/mol
Entropy at 298.15 K (vibrations below 60 cm^-1 counted as 60): 463.3 J/(mol K)
Rotational constants (GHz): 1.907, 0.413, 0.409

### CC[C@@H]1CCC[C@@H](CC)C1, C10H20

Vibrational wavenumbers, cm⁻¹: 53, 72, 116, 150, 208, 224, 244, 266, 301, 349, 377, 412, 446, 482, 490, 624, 754, 781, 808, 815, 865, 886, 904, 931, 952, 984, 1024, 1037, 1057, 1064, 1080, 1086, 1096, 1129, 1143, 1185, 1199, 1228, 1266, 1286, 1299, 1304, 1322, 1325, 1347, 1370, 1376, 1381, 1387, 1397, 1408, 1410, 1416, 1418, 1484, 1486, 1494, 1498, 1498, 1506, 1507, 1510, 1516, 1520, 2991, 3001, 3005, 3010, 3017, 3022, 3028, 3032, 3034, 3036, 3054, 3062, 3065, 3070, 3080, 3083, 3108, 3109, 3114, 3118
Zero-point energy: 178.1 kcal/mol
Entropy at 298.15 K (vibrations below 60 cm^-1 counted as 60): 429.1 J/(mol K)
Rotational constants (GHz): 1.523, 1.054, 0.713

### CC(C)COC(=O)/C=C\C(F)F, C8H12F2O2

Vibrational wavenumbers, cm⁻¹: 19, 24, 54, 64, 78, 151, 218, 221, 243, 250, 282, 319, 377, 386, 428, 457, 483, 560, 648, 728, 744, 841, 848, 881, 935, 946, 964, 989, 1015, 1036, 1087, 1095, 1129, 1164, 1205, 1210, 1234, 1254, 1320, 1345, 1364, 1382, 1400, 1409, 1416, 1430, 1463, 1490, 1497, 1503, 1512, 1520, 1722, 1776, 3030, 3031, 3053, 3072, 3102, 3108, 3120, 3124, 3134, 3177, 3196, 3208
Zero-point energy: 122.2 kcal/mol
Entropy at 298.15 K (vibrations below 60 cm^-1 counted as 60): 481.8 J/(mol K)
Rotational constants (GHz): 2.171, 0.343, 0.338